**Electron affinities of radicals (computed, gas phase, 298.15 K, from a machine-learned potential, ±0.6 kcal/mol)**

| radical | anion | electron affinity (kcal/mol) |
| --- | --- | --- |
| [NH]Cc1cccc(OCC2CC2)c1 | [NH-]Cc1cccc(OCC2CC2)c1 | 25.3 |
| [NH]Cc1cccc(OCC=O)c1 | [NH-]Cc1cccc(OCC=O)c1 | 27.4 |
| [NH]Cc1cccc(OCC(N)=O)c1 | [NH-]Cc1cccc(OCC(N)=O)c1 | 36.5 |
| NCc1cccc(O[CH]C(N)=O)c1 | NCc1cccc(O[CH-]C(N)=O)c1 | 36.6 |
| NCc1cccc(O[CH]C=O)c1 | NCc1cccc(O[CH-]C=O)c1 | 47.6 |
| [NH]C(=O)COc1cccc(CN)c1 | [NH-]C(=O)COc1cccc(CN)c1 | 76.5 |